# Electron affinities of radicals, computed (gas phase, 298.15 K, ±0.5 kcal/mol)

radical	anion	electron affinity (kcal/mol)
CC1CN([NH])CCO1	CC1CN([NH-])CCO1	6.9
CC1C[N]CCO1	CC1C[N-]CCO1	21.0
CCC1C[N]CCO1	CCC1C[N-]CCO1	21.3
CC1CN(C[NH])CCO1	CC1CN(C[NH-])CCO1	26.9
CC1CN([S])CCO1	CC1CN([S-])CCO1	33.9
CCC1CN([S])CCO1	CCC1CN([S-])CCO1	34.0
CCN1CCOC([O])C1	CCN1CCOC([O-])C1	53.0